A distorted molecule: calculated positions (Å) and forces (eV/Å, ±0.009); atoms in the order of the SMILES, hydrogens last

## CC(=O)O[C@@H](CN)c1ccccc1

Energy above the relaxed shape: 0.521 eV

atom	x (Å)	y (Å)	z (Å)	Fx (eV/Å)	Fy (eV/Å)	Fz (eV/Å)
C1	0.366	-3.257	1.235	0.211	0.883	0.525
C2	0.709	-1.738	1.259	-2.110	-7.408	-8.944
O3	0.896	-1.091	2.137	1.677	5.815	7.515
O4	0.718	-1.351	-0.092	0.187	0.576	1.071
C5	0.938	0.068	-0.252	-0.097	-0.213	-0.212
C6	1.476	0.246	-1.666	0.044	0.115	0.049
N7	2.731	-0.433	-1.941	-0.004	-0.025	-0.023
C8	-0.337	0.829	-0.014	0.057	0.044	0.000
C9	-0.369	1.876	0.902	0.000	-0.012	-0.001
C10	-1.537	2.604	1.102	-0.012	0.015	0.013
C11	-2.687	2.282	0.391	0.015	0.011	0.015
C12	-2.664	1.231	-0.520	-0.013	-0.010	-0.013
C13	-1.495	0.509	-0.723	-0.025	-0.017	-0.013
H14	0.561	-3.633	2.233	-0.041	-0.205	0.031
H15	-0.688	-3.390	0.996	0.023	0.126	0.021
H16	0.946	-3.805	0.496	0.070	0.204	0.015
H17	1.688	0.378	0.476	0.037	0.063	-0.019
H18	0.726	-0.107	-2.374	-0.020	-0.016	-0.002
H19	1.603	1.314	-1.843	0.014	0.008	-0.035
H20	2.640	-1.417	-1.729	-0.012	0.007	0.005
H21	3.466	-0.072	-1.348	0.012	0.011	0.010
H22	0.520	2.106	1.476	-0.010	0.011	-0.017
H23	-1.550	3.411	1.821	-0.009	0.001	-0.003
H24	-3.597	2.842	0.550	-0.007	0.006	-0.003
H25	-3.558	0.973	-1.072	0.008	0.005	0.006
H26	-1.483	-0.316	-1.424	0.006	0.003	0.010

Bond to hydrogen, length, relaxed length, force on H away from its neighbour:
C1–H14 1.084 1.084 0.092
C1–H15 1.089 1.089 -0.042
C1–H16 1.088 1.088 -0.076
C5–H17 1.090 1.090 0.031
C6–H18 1.090 1.090 0.020
C6–H19 1.090 1.090 0.015
N7–H20 1.011 1.011 -0.005
N7–H21 1.011 1.011 0.019
C9–H22 1.083 1.083 -0.015
C10–H23 1.081 1.081 -0.001
C11–H24 1.080 1.080 0.009
C12–H25 1.082 1.082 -0.011
C13–H26 1.083 1.083 -0.009